Conformers (calculated, isolated molecules, atoms numbered as in the SMILES, hydrogens last, ±0.1 kcal/mol)

O=CC/C=C\O:

conformer,shape,energy above the lowest (kcal/mol)
1,O1-C2-C3-C4 -83°; C2-C3-C4-C5 66°; C4-C5-O6-H12 -18°; hydrogen bond O6-H···O1 1.91 Å,0.00
2,O1-C2-C3-C4 0°; C2-C3-C4-C5 1°; C4-C5-O6-H12 -1°; hydrogen bond O6-H···O1 1.73 Å,0.44
3,O1-C2-C3-C4 -120°; C2-C3-C4-C5 -101°; C4-C5-O6-H12 -176°,2.79
4,O1-C2-C3-C4 3°; C2-C3-C4-C5 147°; C4-C5-O6-H12 -175°,2.88
5,O1-C2-C3-C4 -121°; C2-C3-C4-C5 -107°; C4-C5-O6-H12 0°,3.40

c1[nH]nc2c1CC[C@H]1OCCC[C@H]1C2:

conformer,shape,energy above the lowest (kcal/mol)
1,C7 on C8 equatorial; C14 on C13 axial,0.00
2,differs in other angles,5.67
3,differs in other angles,6.17

c1[nH]nc2c1CC[C@H]1OCCC[C@@H]1C2:

conformer,shape,energy above the lowest (kcal/mol)
1,C7 on C8 equatorial; C14 on C13 equatorial,0.00
2,C7 on C8 equatorial; C14 on C13 equatorial,1.78
3,C7 on C8 equatorial; C14 on C13 equatorial,4.43
4,differs in other angles,5.60

O=C(CO)CCCl:

conformer,shape,energy above the lowest (kcal/mol)
1,O1-C2-C3-O4 4°; C2-C3-O4-H10 -5°; O1-C2-C5-C6 48°; C2-C5-C6-Cl7 67°; hydrogen bond O4-H···O1 2.06 Å,0.00
2,O1-C2-C3-O4 1°; C2-C3-O4-H10 0°; O1-C2-C5-C6 1°; C2-C5-C6-Cl7 -179°; hydrogen bond O4-H···O1 2.03 Å,0.13
3,O1-C2-C3-O4 -3°; C2-C3-O4-H10 4°; O1-C2-C5-C6 -142°; C2-C5-C6-Cl7 61°; hydrogen bond O4-H···O1 2.02 Å,1.38
4,O1-C2-C3-O4 170°; C2-C3-O4-H10 -66°; O1-C2-C5-C6 -72°; C2-C5-C6-Cl7 -64°,2.74
5,O1-C2-C3-O4 -169°; C2-C3-O4-H10 84°; O1-C2-C5-C6 -4°; C2-C5-C6-Cl7 179°,3.70

CS[C@H]1CCC=C[C@H]1C(C)=O:

conformer,shape,energy above the lowest (kcal/mol)
1,C1-S2-C3-C4 176°; C7-C8-C9-C10 63°,0.00
2,C1-S2-C3-C4 128°; C7-C8-C9-C10 5°,0.50
3,C1-S2-C3-C4 73°; C7-C8-C9-C10 179°,0.74
4,C1-S2-C3-C4 -84°; C7-C8-C9-C10 -172°,1.34
5,C1-S2-C3-C4 69°; C7-C8-C9-C10 -129°,1.42

CS[C@H]1CCC=C[C@@H]1C(C)=O:

conformer,shape,energy above the lowest (kcal/mol)
1,C1-S2-C3-C4 70°; C7-C8-C9-C10 51°,0.00
2,C1-S2-C3-C4 82°; C7-C8-C9-C10 91°,0.19
3,C1-S2-C3-C4 161°; C7-C8-C9-C10 51°,0.47
4,C1-S2-C3-C4 -71°; C7-C8-C9-C10 -74°,0.48
5,C1-S2-C3-C4 -53°; C7-C8-C9-C10 91°,0.80